Computed conformers of CC(C)(C)[C@@]1(C(=O)Oc2cn[nH]c2)CCC[C@@H](C(N)=O)C1 (gas phase, atoms numbered as in the SMILES, hydrogens last, machine-learned potential, ±0.004 eV)

conformer: shape | energy above the lowest (eV)
1: C1-C2-C5-C6 168°; C2-C5-C6-O7 84°; C5-C6-O8-C9 176°; C6-O8-C9-C10 2°; C16-C17-C18-N19 -107°; C2 on C5 equatorial; C6 on C5 axial; C18 on C17 equatorial | 0.000
2: C1-C2-C5-C6 -172°; C2-C5-C6-O7 -93°; C5-C6-O8-C9 -175°; C6-O8-C9-C10 176°; C16-C17-C18-N19 -155° | 0.140
3: C1-C2-C5-C6 -168°; C2-C5-C6-O7 -83°; C5-C6-O8-C9 -178°; C6-O8-C9-C10 -178°; C16-C17-C18-N19 -64° | 0.148
4: C1-C2-C5-C6 -163°; C2-C5-C6-O7 94°; C5-C6-O8-C9 179°; C6-O8-C9-C10 176°; C16-C17-C18-N19 -63° | 0.186
5: C1-C2-C5-C6 -43°; C2-C5-C6-O7 95°; C5-C6-O8-C9 177°; C6-O8-C9-C10 5°; C16-C17-C18-N19 -59° | 0.253